# Electron affinities of radicals, computed (gas phase, 298.15 K, ±2 kJ/mol)

radical	anion	electron affinity (kJ/mol)
[NH]c1ccc(CC(=O)S)cc1	[NH-]c1ccc(CC(=O)S)cc1	202
Nc1ccc([CH]C(=O)S)cc1	Nc1ccc([CH-]C(=O)S)cc1	201
Nc1ccc(CC(=O)[S])cc1	Nc1ccc(CC(=O)[S-])cc1	275
C=CCCCC(Cl)B([O])O	C=CCCCC(Cl)B([O-])O	326
[C]#Cc1c[nH]c(C(C)(C)C)n1	[C-]#Cc1c[nH]c(C(C)(C)C)n1	264
C#CC1=C[N]C(C(C)(C)C)=N1	C#Cc1c[n-]c(C(C)(C)C)n1	271